# Tautomers, computed (isolated molecules, 298.15 K, ±0.8 kcal/mol)

tautomer A	tautomer B	ΔH (A to B) (kcal/mol)	ΔG (A to B) (kcal/mol)
CC(=O)c1c(C=O)ccc(C=NO)c1[Si](C)(C)C	C=C(O)C1=C([Si](C)(C)C)C(=C=NO)C=CC1C=O	52.2	52.3
CC(=O)c1c(C=O)ccc(C=NO)c1[Si](C)(C)C	C=C(O)c1c(C=O)ccc(CN=O)c1[Si](C)(C)C	28.6	29.0
CC(=O)c1c(C=O)ccc(C=NO)c1[Si](C)(C)C	CC(=O)C1=C([Si](C)(C)C)C(=CN=O)C=CC1C=O	39.0	38.4
CC(=O)c1c(C=O)ccc(C=NO)c1[Si](C)(C)C	CC(=O)c1c(C=O)ccc(CN=O)c1[Si](C)(C)C	18.2	18.6